Isomers, computed (isolated molecules, 298.15 K):

C10H12N2O2 (±0.2 kcal/mol)

| isomer | enthalpy above the lowest of these (kcal/mol) |
| --- | --- |
| NC(=O)C/C(O)=C\c1ccc(N)cc1 | 1.9 |
| NC(=O)C/C(O)=C/c1ccc(N)cc1 | 0.0 |

C12H14N2O2S (±0.7 kcal/mol)

| isomer | enthalpy above the lowest of these (kcal/mol) |
| --- | --- |
| C=C[C@@H](N/C=C\SC)c1ccc([N+](=O)[O-])cc1 | 97.1 |
| CO[C@@H]1C[C@@H](C#N)[C@](S)(C(=O)n2cccc2)C1 | 27.2 |
| CN(C)c1ccc2ccc(S(C)(=O)=O)nc2c1 | 18.7 |
| O=C(O[C@@H]1CCSC1)[C@H]1CNc2cccnc21 | 1.9 |
| O=C(N[C@@H]1OCCS1)[C@@H]1CCc2cccnc21 | 0.0 |

C7H12ClNO (±0.5 kcal/mol)

| isomer | enthalpy above the lowest of these (kcal/mol) |
| --- | --- |
| COCCC[C@@H](Cl)CC#N | 11.7 |
| NC(=O)[C@@H](Cl)CCC1CC1 | 0.0 |

C5H3ClO2S (±0.4 kcal/mol)

| isomer | enthalpy above the lowest of these (kcal/mol) |
| --- | --- |
| O=C(O)c1cscc1Cl | 0.4 |
| O=C(O)c1ccc(Cl)s1 | 0.0 |